**Reaction enthalpies from bond strengths (computed, gas phase, 298.15 K, bond dissociation enthalpies in kcal/mol, machine-learned potential, ±0.5 kcal/mol)**

CCC(C)CF + O → OCF + CCCC: ΔH 7.1 kcal/mol
  broken: C-C in CCC(C)CF 90.3, O-H in O 118.6
  formed: C-O in OCF 103.1, C-H in CCCC 98.7

CCC(C)S(C)(=O)=O + OO → CC(O)S(C)(=O)=O + CCO: ΔH -52.1 kcal/mol
  broken: C-C in CCC(C)S(C)(=O)=O 88.8, O-O in OO 50.1
  formed: C-O in CC(O)S(C)(=O)=O 97.1, C-O in CCO 93.9

CCC(C)S(C)=O + CCl → CC(C)S(C)=O + CCCl: ΔH -2.5 kcal/mol
  broken: C-C in CCC(C)S(C)=O 86.3, C-Cl in CCl 83.6
  formed: C-C in CC(C)S(C)=O 87.7, C-Cl in CCCl 84.7